Relaxed molecules: calculated positions (Å); atoms in no particular order

atom x y z
H1 1.343 -2.253 -1.815
C2 0.602 0.331 0.361
H3 0.244 -2.252 -0.450
H4 -1.580 2.243 2.940
C5 0.671 -1.622 -1.229
H6 -0.044 1.819 -1.038
C7 -0.103 1.473 -0.015
O8 -0.463 -0.156 -2.774
H9 2.329 -0.812 -0.150
C10 -0.974 1.708 2.222
H11 -0.338 0.210 3.624
C12 -0.885 2.158 0.909
C13 0.503 -0.114 1.679
H14 -1.425 3.043 0.604
C15 1.429 -0.436 -0.638
H16 1.050 -0.999 1.985
C17 -0.277 0.567 2.605
H18 -2.019 -1.796 -2.924
O19 -1.380 -2.138 -2.286
C20 -0.426 -1.194 -2.165
H21 1.742 0.222 -1.447

SMILES: O=C(O)CCc1ccccc1

---

atom x y z
H1 -1.464 1.699 -2.175
C2 1.476 -3.679 0.140
H3 -1.173 0.068 0.387
H4 -1.056 3.100 0.071
C5 -1.573 2.200 0.408
H6 0.887 1.870 -1.030
C7 0.552 0.989 -0.493
H8 2.841 -2.219 -0.599
H9 1.969 -2.235 2.373
H10 -1.688 2.238 1.488
H11 -3.338 2.763 -0.899
N12 0.961 -4.715 0.135
C13 1.242 -1.185 0.556
H14 -3.526 1.282 0.056
H15 2.507 0.266 -0.447
C16 1.475 0.079 -0.166
C17 -1.898 1.081 -1.388
H18 -2.290 0.166 -1.827
C19 -0.904 0.942 -0.205
C20 -2.811 1.916 -0.467
C21 2.096 -2.383 0.167
H22 3.194 -1.115 1.607
C23 2.294 -1.700 1.495
H24 0.224 -1.427 0.815

SMILES: N#C[C@@H]1C[C@H]1/C=C\C1CCC1

---

atom x y z
H1 -1.095 -0.549 -2.626
H2 0.573 3.270 2.123
H3 2.241 -0.642 0.880
H4 -1.187 3.000 2.077
O5 0.035 -2.187 -2.049
C6 1.298 -0.127 0.741
C7 -0.222 2.540 2.270
N8 1.124 0.850 1.556
O9 -0.107 1.479 1.338
C10 -1.222 -1.591 -2.329
H11 -0.185 2.162 3.291
H12 -0.540 -0.050 -0.416
C13 0.739 -1.629 -1.052
C14 0.391 -0.577 -0.291
H15 1.679 -2.145 -0.908
H16 -1.649 -2.160 -3.147
H17 -1.875 -1.644 -1.458

SMILES: CO/C=C/C=N\OC

---

atom x y z
H1 -2.878 0.825 -0.464
H2 0.910 -0.442 1.717
Cl3 -0.370 -2.353 0.062
C4 -1.148 0.655 0.214
C5 0.256 0.295 -0.206
O6 -2.009 0.600 -0.818
H7 1.146 1.303 1.483
C8 1.174 0.331 0.999
H9 0.585 1.056 -0.921
H10 -0.291 -1.000 -1.847
H11 1.328 -1.300 -1.169
O12 -1.474 0.969 1.328
C13 0.301 -1.036 -0.940
F14 2.470 0.096 0.563

SMILES: O=C(O)[C@@H](CF)CCl